Relaxed molecules, calculated positions (Å). Atoms in the order of the SMILES, hydrogens last

NC/C=C\c1ccc(C(F)(F)F)cc1

24
NC/C=C\c1ccc(C(F)(F)F)cc1
N 1.555 2.584 -1.674
C 1.455 2.559 -0.206
C 2.348 1.504 0.374
C 2.004 0.243 0.668
C 0.693 -0.389 0.457
C 0.239 -1.329 1.391
C -0.994 -1.941 1.242
C -1.787 -1.632 0.139
C -3.111 -2.317 -0.004
F -3.877 -2.140 1.084
F -3.807 -1.871 -1.053
F -2.971 -3.642 -0.156
C -1.341 -0.723 -0.811
C -0.105 -0.105 -0.654
H 2.527 2.638 -1.952
H 1.104 3.415 -2.036
H 0.417 2.351 0.055
H 1.721 3.518 0.250
H 3.365 1.807 0.596
H 2.750 -0.384 1.143
H 0.856 -1.569 2.246
H -1.343 -2.655 1.975
H -1.951 -0.501 -1.672
H 0.258 0.581 -1.407

C[S@@](=O)[C@H](C=O)/C=C/CN

21
C[S@@](=O)[C@H](C=O)/C=C/CN
C -1.298 2.840 -1.498
S -1.551 1.242 -0.723
O -2.068 0.327 -1.767
C 0.224 0.803 -0.459
C 0.925 0.776 -1.794
O 1.594 1.697 -2.201
C 0.258 -0.527 0.218
C 0.758 -0.709 1.439
C 0.793 -2.021 2.160
N 0.121 -3.076 1.416
H -0.800 3.504 -0.793
H -0.711 2.734 -2.408
H -2.292 3.215 -1.728
H 0.642 1.599 0.159
H 0.777 -0.134 -2.393
H -0.143 -1.368 -0.336
H 1.170 0.137 1.978
H 0.388 -1.860 3.167
H 1.837 -2.314 2.296
H 0.250 -3.964 1.879
H -0.875 -2.903 1.384

N#CC[C@H]1CC[C@H](C#N)CC1

23
N#CC[C@H]1CC[C@H](C#N)CC1
N 2.292 -2.592 1.578
C 1.613 -2.508 0.645
C 0.742 -2.356 -0.522
C 0.072 -0.978 -0.563
C -0.831 -0.758 0.647
C -1.509 0.605 0.601
C -0.465 1.721 0.494
C -1.118 3.031 0.435
N -1.647 4.058 0.365
C 0.433 1.512 -0.730
C 1.100 0.144 -0.673
H -0.009 -3.144 -0.488
H 1.345 -2.513 -1.416
H -0.550 -0.963 -1.464
H -0.229 -0.837 1.558
H -1.588 -1.544 0.698
H -2.122 0.756 1.489
H -2.174 0.664 -0.263
H 0.157 1.708 1.392
H 1.182 2.301 -0.780
H -0.180 1.592 -1.631
H 1.770 0.099 0.191
H 1.719 -0.002 -1.561

C#Cc1ccc(C(C)C)[nH]1

21
C#Cc1ccc(C(C)C)[nH]1
C 2.018 0.091 -3.908
C 1.540 -0.295 -2.867
C 0.976 -0.732 -1.646
C 0.887 -1.989 -1.087
C 0.219 -1.850 0.155
C -0.084 -0.517 0.330
C -0.780 0.185 1.451
C 0.128 1.217 2.122
C -2.084 0.834 0.989
N 0.379 0.150 -0.771
H 2.442 0.420 -4.823
H 1.262 -2.892 -1.534
H -0.019 -2.634 0.853
H -1.021 -0.587 2.184
H -0.375 1.670 2.976
H 0.384 2.018 1.427
H 1.055 0.761 2.466
H -1.889 1.626 0.264
H -2.740 0.103 0.518
H -2.609 1.281 1.833
H 0.314 1.138 -0.931